## Computed bond dissociation enthalpies of CC(C)(C)C(F)NC(=O)c1ccccc1 (gas phase, 298.15 K, ±0.03 eV)

bond: radicals formed, bond dissociation enthalpy (eV)
- C-C: [CH3] + C[C](C)C(F)NC(=O)c1ccccc1, 3.843
- C-C: C[C](C)C + O=C(N[CH]F)c1ccccc1, 3.853
- C-N: CC(C)(C)C([NH])F + O=[C]c1ccccc1, 4.129
- C-N: CC(C)(C)[CH]F + [NH]C(=O)c1ccccc1, 4.333
- C-H: CC(C)(C)[C](F)NC(=O)c1ccccc1 + [H], 4.389
- C-H: [CH2]C(C)(C)C(F)NC(=O)c1ccccc1 + [H], 4.405
- C-C: CC(C)(C)C(F)N[C]=O + [c]1ccccc1, 4.410
- N-H: CC(C)(C)C(F)[N]C(=O)c1ccccc1 + [H], 4.644
- C-H: CC(C)(C)C(F)NC(=O)c1[c]cccc1 + [H], 4.798
- C-F: CC(C)(C)[CH]NC(=O)c1ccccc1 + [F], 4.850
- C-H: CC(C)(C)C(F)NC(=O)c1c[c]ccc1 + [H], 4.895
- C-H: CC(C)(C)C(F)NC(=O)c1cc[c]cc1 + [H], 4.896